Enthalpies of homolysis, calculated (gas phase, 298.15 K, from a machine-learned potential, ±2 kJ/mol)

CN(CS(C)(=O)=O)C(=O)CS(C)(=O)=O

bond: radicals formed | enthalpy of homolysis (kJ/mol)
- C-S: [CH2]N(C)C(=O)CS(C)(=O)=O + C[S](=O)=O | 274.7
- C-S: [CH2]C(=O)N(C)CS(C)(=O)=O + C[S](=O)=O | 286.7
- C-S: CN(C[S](=O)=O)C(=O)CS(C)(=O)=O + methyl radical, [CH3] | 304.6
- C-S: CN(CS(C)(=O)=O)C(=O)C[S](=O)=O + methyl radical, [CH3] | 313.3
- C-C: CN([C]=O)CS(C)(=O)=O + [CH2]S(C)(=O)=O | 378.0
- C-N: methyl radical, [CH3] + CS(=O)(=O)C[N]C(=O)CS(C)(=O)=O | 382.1
- C-N: C[N]C(=O)CS(C)(=O)=O + [CH2]S(C)(=O)=O | 395.0
- C-N: C[N]CS(C)(=O)=O + CS(=O)(=O)C[C]=O | 403.5
- C-H: [CH2]N(CS(C)(=O)=O)C(=O)CS(C)(=O)=O + hydrogen atom, [H] | 407.1
- C-H: CN([CH]S(C)(=O)=O)C(=O)CS(C)(=O)=O + hydrogen atom, [H] | 409.2
- C-H: CN(CS(C)(=O)=O)C(=O)[CH]S(C)(=O)=O + hydrogen atom, [H] | 427.1
- C-H: [CH2]S(=O)(=O)CC(=O)N(C)CS(C)(=O)=O + hydrogen atom, [H] | 438.1
- C-H: [CH2]S(=O)(=O)CN(C)C(=O)CS(C)(=O)=O + hydrogen atom, [H] | 440.2

C#CC1CCCC(C(F)(F)F)O1

- C-H: C#C[C]1CCCC(C(F)(F)F)O1 + hydrogen atom, [H] | 360.8
- C-C: C#CC1CCC[CH]O1 + F[C](F)F | 400.4
- C-H: C#CC1CCC[C](C(F)(F)F)O1 + hydrogen atom, [H] | 400.8
- C-H: C#CC1C[CH]CC(C(F)(F)F)O1 + hydrogen atom, [H] | 413.5
- C-H: C#CC1CC[CH]C(C(F)(F)F)O1 + hydrogen atom, [H] | 419.6
- C-H: C#CC1[CH]CCC(C(F)(F)F)O1 + hydrogen atom, [H] | 420.2
- C-C: [C]#C + FC(F)(F)C1CCC[CH]O1 | 501.2
- C-F: C#CC1CCCC([C](F)F)O1 + fluorine atom, [F] | 529.6
- C-H: [C]#CC1CCCC(C(F)(F)F)O1 + hydrogen atom, [H] | 552.5

CS(=O)C(Cl)CC[N+](=O)[O-]

- C-S: C[S]=O + O=[N+]([O-])CC[CH]Cl | 207.7
- C-S: methyl radical, [CH3] + O=[S]C(Cl)CC[N+](=O)[O-] | 232.9
- C-N: [CH2]CC(Cl)S(C)=O + O=[N+][O-] | 254.6
- C-Cl: CS(=O)[CH]CC[N+](=O)[O-] + chlorine atom, [Cl] | 337.1
- C-C: [CH2]C(Cl)S(C)=O + [CH2][N+](=O)[O-] | 372.3
- C-C: CS(=O)[CH]Cl + [CH2]C[N+](=O)[O-] | 372.8
- C-H: CS(=O)[C](Cl)CC[N+](=O)[O-] + hydrogen atom, [H] | 400.4
- C-H: CS(=O)C(Cl)C[CH][N+](=O)[O-] + hydrogen atom, [H] | 410.6
- C-H: CS(=O)C(Cl)[CH]C[N+](=O)[O-] + hydrogen atom, [H] | 410.6
- C-H: [CH2]S(=O)C(Cl)CC[N+](=O)[O-] + hydrogen atom, [H] | 427.4

ON=CC1(Cl)CO1

- N-O: hydroxyl radical, [OH] + [N]=CC1(Cl)CO1 | 264.0
- C-Cl: ON=C[C]1CO1 + chlorine atom, [Cl] | 323.1
- O-H: [O]N=CC1(Cl)CO1 + hydrogen atom, [H] | 354.7
- C-C: [CH]=NO + Cl[C]1CO1 | 413.6
- C-H: ON=CC1(Cl)[CH]O1 + hydrogen atom, [H] | 441.2
- C-H: ON=[C]C1(Cl)CO1 + hydrogen atom, [H] | 447.9

CCCCc1cccc(C(C)=O)c1

- C-C: [CH2]CC + [CH2]c1cccc(C(C)=O)c1 | 324.6
- C-C: CCCCc1cccc([C]=O)c1 + methyl radical, [CH3] | 354.9
- C-H: CCC[CH]c1cccc(C(C)=O)c1 + hydrogen atom, [H] | 368.3
- C-C: ethyl radical, [CH2]C + [CH2]Cc1cccc(C(C)=O)c1 | 372.8
- C-C: methyl radical, [CH3] + [CH2]CCc1cccc(C(C)=O)c1 | 374.8
- C-H: [CH2]C(=O)c1cccc(CCCC)c1 + hydrogen atom, [H] | 405.1
- C-C: CCCCc1c[c]ccc1 + acetyl radical, C[C]=O | 409.6
- C-H: C[CH]CCc1cccc(C(C)=O)c1 + hydrogen atom, [H] | 413.7
- C-H: CC[CH]Cc1cccc(C(C)=O)c1 + hydrogen atom, [H] | 415.5
- C-H: [CH2]CCCc1cccc(C(C)=O)c1 + hydrogen atom, [H] | 423.2
- C-C: [CH2]CCC + CC(=O)c1c[c]ccc1 | 431.3
- C-H: CCCCc1[c]c(C(C)=O)ccc1 + hydrogen atom, [H] | 467.3
- C-H: CCCCc1cc[c]c(C(C)=O)c1 + hydrogen atom, [H] | 469.0
- C-H: CCCCc1[c]ccc(C(C)=O)c1 + hydrogen atom, [H] | 471.1
- C-H: CCCCc1c[c]cc(C(C)=O)c1 + hydrogen atom, [H] | 471.5

CC(=O)Nc1ccccc1C(C)C

- C-C: C[CH]c1ccccc1NC(C)=O + methyl radical, [CH3] | 317.2
- C-N: acetyl radical, C[C]=O + CC(C)c1ccccc1[NH] | 337.0
- C-C: methyl radical, [CH3] + CC(C)c1ccccc1N[C]=O | 365.8
- C-H: C[C](C)c1ccccc1NC(C)=O + hydrogen atom, [H] | 373.5
- N-H: CC(=O)[N]c1ccccc1C(C)C + hydrogen atom, [H] | 391.9
- C-H: [CH2]C(=O)Nc1ccccc1C(C)C + hydrogen atom, [H] | 409.2
- C-C: CC(=O)Nc1[c]cccc1 + isopropyl radical, C[CH]C | 415.3
- C-H: [CH2]C(C)c1ccccc1NC(C)=O + hydrogen atom, [H] | 418.3
- C-N: CC([NH])=O + CC(C)c1[c]cccc1 | 448.6
- C-H: CC(=O)Nc1ccc[c]c1C(C)C + hydrogen atom, [H] | 465.4
- C-H: CC(=O)Nc1c[c]ccc1C(C)C + hydrogen atom, [H] | 471.8
- C-H: CC(=O)Nc1[c]cccc1C(C)C + hydrogen atom, [H] | 472.9
- C-H: CC(=O)Nc1cc[c]cc1C(C)C + hydrogen atom, [H] | 473.2

CC(=NO)OC(F)(F)F

- N-O: CC(=[N])OC(F)(F)F + hydroxyl radical, [OH] | 263.2
- C-O: CC([O])=NO + F[C](F)F | 291.2
- O-H: CC(=N[O])OC(F)(F)F + hydrogen atom, [H] | 372.5
- C-H: [CH2]C(=NO)OC(F)(F)F + hydrogen atom, [H] | 383.1
- C-O: C[C]=NO + [O]C(F)(F)F | 433.2
- C-C: methyl radical, [CH3] + ON=[C]OC(F)(F)F | 434.6
- C-F: CC(=NO)O[C](F)F + fluorine atom, [F] | 530.5

C#Cc1cccc(C(=O)OC(F)(F)F)c1S

- S-H: C#Cc1cccc(C(=O)OC(F)(F)F)c1[S] + hydrogen atom, [H] | 352.6
- C-S: C#Cc1[c]c(C(=O)OC(F)(F)F)ccc1 + sulfanyl radical, [SH] | 370.4
- C-O: C#Cc1cccc(C([O])=O)c1S + F[C](F)F | 406.8
- C-O: C#Cc1cccc([C]=O)c1S + [O]C(F)(F)F | 422.7
- C-C: C#Cc1ccc[c]c1S + O=[C]OC(F)(F)F | 440.1
- C-H: C#Cc1cc[c]c(C(=O)OC(F)(F)F)c1S + hydrogen atom, [H] | 472.2
- C-H: C#Cc1[c]ccc(C(=O)OC(F)(F)F)c1S + hydrogen atom, [H] | 477.3
- C-H: C#Cc1c[c]cc(C(=O)OC(F)(F)F)c1S + hydrogen atom, [H] | 478.1
- C-F: C#Cc1cccc(C(=O)O[C](F)F)c1S + fluorine atom, [F] | 530.8
- C-H: [C]#Cc1cccc(C(=O)OC(F)(F)F)c1S + hydrogen atom, [H] | 549.0
- C-C: [C]#C + O=C(OC(F)(F)F)c1ccc[c]c1S | 584.9